# Geometry and vibrations, calculated (gas phase, Å, at the energy minimum)

## N#Cc1ccc([C@H](Cl)CCB(O)O)cc1, C10H11BClNO2

Vibrational wavenumbers, cm⁻¹: 23, 28, 32, 56, 83, 124, 144, 188, 192, 253, 278, 295, 397, 406, 418, 448, 481, 485, 528, 534, 550, 570, 632, 645, 691, 737, 753, 756, 821, 854, 856, 875, 957, 974, 991, 998, 1009, 1040, 1042, 1107, 1129, 1165, 1198, 1205, 1221, 1232, 1273, 1288, 1326, 1333, 1357, 1394, 1417, 1426, 1447, 1456, 1481, 1547, 1614, 1661, 2280, 3023, 3038, 3066, 3086, 3125, 3185, 3194, 3210, 3212, 3845, 3893
Zero-point energy: 5.429 eV
Entropy at 298.15 K (vibrations below 60 cm^-1 counted as 60): 513.3 J/(mol K)
Rotational constants (GHz): 1.235, 0.227, 0.206

26
N#Cc1ccc([C@H](Cl)CCB(O)O)cc1
C 0.809 -1.883 -0.693
H -2.190 -3.015 1.468
N -0.488 -6.047 1.378
H 1.947 0.737 -0.198
C -0.190 -0.967 -0.363
H -1.899 3.564 1.099
H -2.045 -0.674 0.672
C 0.987 1.214 0.009
C 1.050 2.710 -0.285
C -1.353 -2.692 0.866
C 0.735 -3.193 -0.248
C -0.426 -4.954 1.000
H 1.262 2.870 -1.345
H 1.637 -1.571 -1.313
Cl 0.235 0.602 -2.540
H 0.768 1.054 1.067
O -1.196 2.946 0.884
H -1.053 0.961 -0.625
O -0.392 4.858 -0.179
H 0.313 5.216 -0.718
C -1.268 -1.382 0.415
C -0.092 0.476 -0.771
H 1.908 3.135 0.247
C -0.348 -3.599 0.535
H 1.507 -3.905 -0.503
B -0.219 3.541 0.140

## N#Cc1ccc([C@H](Cl)CCc2ccco2)cc1, C14H12ClNO

Vibrational wavenumbers, cm⁻¹: 22, 37, 43, 62, 70, 117, 126, 171, 195, 233, 249, 308, 345, 375, 407, 473, 480, 506, 551, 567, 610, 637, 648, 670, 707, 739, 749, 777, 818, 831, 854, 858, 877, 890, 899, 935, 970, 978, 991, 1022, 1037, 1041, 1092, 1108, 1130, 1162, 1185, 1199, 1221, 1224, 1231, 1245, 1263, 1286, 1317, 1335, 1364, 1372, 1389, 1424, 1447, 1482, 1492, 1547, 1552, 1614, 1644, 1660, 2281, 3047, 3061, 3095, 3102, 3119, 3188, 3190, 3209, 3211, 3255, 3267, 3294
Zero-point energy: 6.148 eV
Entropy at 298.15 K (vibrations below 60 cm^-1 counted as 60): 523.2 J/(mol K)
Rotational constants (GHz): 0.618, 0.262, 0.206

29
N#Cc1ccc([C@H](Cl)CCc2ccco2)cc1
C -0.069 -2.061 -1.377
C -1.291 -0.915 0.351
C -0.605 -0.880 -0.860
H 0.202 -4.172 -1.093
Cl -1.136 0.347 -3.217
H -0.970 1.207 -1.053
N -1.147 -5.511 1.822
C -0.209 -3.256 -0.693
H 0.445 -2.044 -2.329
H -1.708 -0.002 0.754
H -0.109 4.954 0.668
C -0.073 3.201 2.052
H 1.765 0.053 0.189
H 0.535 1.060 2.433
H 2.760 1.323 -0.504
C -0.412 0.430 -1.571
H 1.581 0.091 -2.289
C 1.049 0.840 -1.702
O 0.810 3.222 0.003
H -1.972 -2.137 1.986
H 1.092 1.779 -2.251
C 0.139 3.945 0.942
C -0.894 -3.280 0.526
C 1.030 1.984 0.534
C -1.438 -2.108 1.047
H -0.575 3.522 2.947
C 0.507 1.918 1.784
C -1.036 -4.515 1.241
C 1.729 1.005 -0.339

## N#Cc1ccc(CC[C@H](Cl)C(N)=O)cc1, C11H11ClN2O

Vibrational wavenumbers, cm⁻¹: 29, 38, 53, 61, 101, 128, 173, 205, 246, 268, 285, 360, 376, 390, 409, 414, 425, 515, 533, 549, 575, 602, 656, 682, 739, 750, 766, 819, 843, 863, 870, 904, 974, 979, 1002, 1041, 1043, 1095, 1107, 1130, 1183, 1201, 1216, 1221, 1239, 1272, 1320, 1339, 1345, 1371, 1384, 1406, 1447, 1491, 1494, 1548, 1611, 1620, 1660, 1754, 2280, 3047, 3056, 3096, 3119, 3128, 3174, 3194, 3208, 3209, 3598, 3734
Zero-point energy: 5.515 eV
Entropy at 298.15 K (vibrations below 60 cm^-1 counted as 60): 504.3 J/(mol K)
Rotational constants (GHz): 1.073, 0.247, 0.239

26
N#Cc1ccc(CC[C@H](Cl)C(N)=O)cc1
H -0.916 -2.468 -1.391
H 2.222 -0.148 3.435
H 1.389 -1.942 -0.882
C 0.990 1.229 0.039
Cl -3.363 -1.410 -0.166
H -2.934 -0.180 -3.859
C 2.136 2.513 3.338
N -2.841 -0.597 -2.951
C -0.715 -1.694 -0.648
H -3.564 -1.201 -2.606
H 0.631 1.608 -0.908
H 0.738 -0.611 -1.829
C 1.777 1.610 2.284
C 1.083 -0.151 0.227
O -1.171 0.836 -2.427
H 1.261 3.175 0.910
N 2.427 3.242 4.190
H -1.637 0.165 -0.025
C 1.526 -0.635 1.460
C -1.832 -0.653 -0.712
C 1.334 2.108 1.058
C -1.944 -0.050 -2.106
H -0.764 -2.166 0.334
H 1.610 -1.703 1.616
C 1.873 0.231 2.485
C 0.685 -1.109 -0.863

## N#Cc1ccc(CC[C@H](F)Cl)cc1, C10H9ClFN

Vibrational wavenumbers, cm⁻¹: 30, 41, 50, 108, 127, 177, 215, 292, 349, 376, 402, 408, 420, 466, 535, 548, 580, 656, 676, 695, 748, 819, 838, 857, 882, 977, 984, 992, 1032, 1042, 1088, 1119, 1131, 1178, 1200, 1220, 1234, 1245, 1316, 1330, 1338, 1354, 1376, 1416, 1446, 1483, 1498, 1548, 1612, 1661, 2282, 3049, 3060, 3104, 3114, 3127, 3177, 3186, 3209, 3210
Zero-point energy: 4.565 eV
Entropy at 298.15 K (vibrations below 60 cm^-1 counted as 60): 459.0 J/(mol K)
Rotational constants (GHz): 1.457, 0.319, 0.306

22
N#Cc1ccc(CC[C@H](F)Cl)cc1
H -2.044 -2.528 0.196
H 0.603 0.169 -2.042
C -0.188 -3.655 1.741
C 0.578 1.233 -2.261
H 0.672 3.141 -1.349
H -1.325 2.065 -0.353
H 1.567 -1.749 2.363
C 0.766 -1.397 1.729
N -0.152 -4.761 2.083
Cl -0.965 1.530 -3.099
C -0.338 1.818 0.037
H 1.488 0.612 1.644
C 0.715 -0.074 1.320
C -1.274 -1.838 0.507
H -2.116 -0.164 -0.528
C 0.716 2.099 -1.035
C -0.320 0.388 0.505
C -1.311 -0.509 0.105
H 1.715 1.910 -0.636
H -0.148 2.481 0.881
C -0.232 -2.284 1.320
F 1.594 1.513 -3.128

## NC(=O)[C@H](Cl)CCC(=O)O, C5H8ClNO3

Vibrational wavenumbers, cm⁻¹: 53, 79, 100, 170, 197, 230, 262, 294, 374, 403, 428, 475, 545, 597, 626, 738, 754, 768, 846, 861, 889, 910, 999, 1053, 1098, 1115, 1177, 1211, 1282, 1297, 1344, 1365, 1382, 1426, 1436, 1494, 1499, 1619, 1731, 1830, 3058, 3081, 3109, 3124, 3142, 3493, 3595, 3731
Zero-point energy: 3.800 eV
Entropy at 298.15 K (vibrations below 60 cm^-1 counted as 60): 418.2 J/(mol K)
Rotational constants (GHz): 1.753, 0.750, 0.607

18
NC(=O)[C@H](Cl)CCC(=O)O
C 0.388 0.876 -1.318
H -1.730 0.530 -1.144
Cl -2.340 -1.309 0.885
H 0.291 1.101 -2.377
C -0.805 0.005 -0.908
H 1.306 1.310 0.841
H 1.325 0.345 -1.158
C -0.857 -0.358 0.578
O 0.996 2.210 0.615
C 0.405 -1.083 1.019
H -0.795 -0.918 -1.488
H -0.511 -2.906 1.107
O -0.124 3.193 -1.025
N 0.363 -2.415 1.146
O 1.432 -0.432 1.182
C 0.398 2.204 -0.584
H -0.941 0.535 1.192
H 1.199 -2.889 1.436

## NC(=O)[C@H](Cl)CCC1CC1, C7H12ClNO

Vibrational wavenumbers, cm⁻¹: 36, 52, 77, 97, 182, 227, 247, 295, 315, 348, 373, 422, 489, 550, 617, 700, 731, 776, 804, 831, 853, 916, 945, 953, 978, 1048, 1067, 1081, 1100, 1107, 1137, 1144, 1205, 1226, 1233, 1260, 1281, 1323, 1352, 1393, 1397, 1434, 1474, 1483, 1494, 1520, 1616, 1761, 3034, 3044, 3076, 3095, 3133, 3140, 3145, 3150, 3227, 3240, 3603, 3741
Zero-point energy: 5.057 eV
Entropy at 298.15 K (vibrations below 60 cm^-1 counted as 60): 435.9 J/(mol K)
Rotational constants (GHz): 1.921, 0.655, 0.569

22
NC(=O)[C@H](Cl)CCC1CC1
C 1.436 0.884 2.625
H 1.353 0.724 3.689
H -0.198 -1.862 -0.182
H 0.853 -1.352 -1.501
H 0.386 2.070 1.069
H -1.245 0.395 -0.149
H 2.069 -1.237 0.608
H -0.676 1.560 2.460
H 1.870 0.388 -0.018
C 0.688 -0.035 1.705
H -2.600 -0.889 -3.705
C -0.745 -0.013 -1.023
C 0.224 1.385 1.889
O -2.511 -1.546 -1.299
Cl -0.008 1.397 -1.861
H 2.402 1.234 2.292
N -1.881 -0.438 -3.170
H 0.083 -0.795 2.185
H -1.351 0.315 -3.565
C 0.332 -1.006 -0.606
C -1.808 -0.722 -1.854
C 1.328 -0.459 0.410